Computed electron affinities of radicals (isolated molecules, 298.15 K, ±0.6 kcal/mol)

{"radical": "CN(C)CNS(=O)(=O)c1cccc([NH])c1", "anion": "CN(C)CNS(=O)(=O)c1cccc([NH-])c1", "electron_affinity_kcal_per_mol": 52.9}
{"radical": "NCSC[O]", "anion": "NCSC[O-]", "electron_affinity_kcal_per_mol": 62.0}
{"radical": "[O]C(c1ccccc1)C(F)(F)F", "anion": "[O-]C(c1ccccc1)C(F)(F)F", "electron_affinity_kcal_per_mol": 68.0}
{"radical": "CN(C)C[N]S(=O)(=O)c1cccc(N)c1", "anion": "CN(C)C[N-]S(=O)(=O)c1cccc(N)c1", "electron_affinity_kcal_per_mol": 73.9}